## Conformers of CCc1cc(C#CCO)cc(CC)c1B(O)O (computed, isolated molecules, atoms numbered as in the SMILES, hydrogens last, ±0.1 kcal/mol)

conformer  shape                                                                                                     relative energy (kcal/mol)
1          C1-C2-C3-C4 104°; C7-C8-O9-H26 49°; C10-C11-C12-C13 -76°; C11-C14-B15-O16 -62°; C14-B15-O16-H33 -2°       0.00
2          C1-C2-C3-C4 7°; C7-C8-O9-H26 49°; C10-C11-C12-C13 -83°; C11-C14-B15-O16 -65°; C14-B15-O16-H33 179°        4.00
3          C1-C2-C3-C4 -102°; C7-C8-O9-H26 -48°; C10-C11-C12-C13 -8°; C11-C14-B15-O16 64°; C14-B15-O16-H33 -178°     4.15
4          C1-C2-C3-C4 83°; C7-C8-O9-H26 -179°; C10-C11-C12-C13 -103°; C11-C14-B15-O16 -121°; C14-B15-O16-H33 -178°  4.77
5          C1-C2-C3-C4 102°; C7-C8-O9-H26 -180°; C10-C11-C12-C13 10°; C11-C14-B15-O16 -63°; C14-B15-O16-H33 178°     5.85